One bond to hydrogen stretched or pressed: calculated positions (Å) and forces (eV/Å, ±0.009); atoms in the order of the SMILES, hydrogens last

molecule	bond	relaxed length (Å)	length (Å)	force on H, away from its neighbour (eV/Å)	energy above the relaxed shape (eV)
C=CO[C@H](/C=C/COC)[N+](=O)[O-]	C5–H17	1.08	1.40	-4.82	1.05
O=[N+]([O-])c1ccc(CO/C=C\F)cc1	C6–H16	1.08	1.41	-4.73	1.03

## C=CO[C@H](/C=C/COC)[N+](=O)[O-]

23
positions, forces
C -3.82 0.89 0.33 0.03 0.04 -0.03
C -2.84 1.50 -0.33 -0.07 -0.02 0.04
O -1.52 1.17 -0.35 0.10 0.01 -0.04
C -1.13 0.12 0.45 0.00 -0.27 0.20
C 0.36 0.00 0.52 1.45 -3.00 2.30
C 1.19 0.83 -0.11 0.10 -0.33 0.25
C 2.68 0.71 -0.03 0.06 -0.05 0.00
O 3.13 -0.47 0.59 0.07 0.01 -0.04
C 3.15 -1.57 -0.31 0.00 0.03 0.00
N -1.64 -1.21 -0.13 0.01 -0.03 0.01
O -1.81 -1.29 -1.33 0.00 0.02 -0.03
O -1.80 -2.11 0.68 -0.03 0.00 0.01
H -3.69 0.01 0.94 0.00 -0.03 0.01
H -4.82 1.29 0.24 0.00 0.00 0.00
H -3.01 2.37 -0.95 0.01 0.00 0.00
H -1.59 0.15 1.44 0.01 0.01 0.00
H 0.84 -1.05 1.32 -1.68 3.61 -2.72
H 0.79 1.64 -0.71 -0.06 -0.02 0.02
H 3.11 0.81 -1.04 -0.01 -0.01 0.00
H 3.07 1.54 0.56 0.01 0.02 0.01
H 2.16 -1.76 -0.73 -0.01 0.00 0.00
H 3.47 -2.43 0.26 0.00 0.00 0.00
H 3.85 -1.39 -1.12 0.01 0.00 0.00

## O=[N+]([O-])c1ccc(CO/C=C\F)cc1

22
positions, forces
O 2.60 -2.34 -3.00 0.00 -0.01 0.01
N 1.64 -1.59 -3.04 0.02 -0.01 -0.02
O 0.97 -1.36 -4.03 0.00 0.00 0.02
C 1.26 -0.90 -1.79 -0.09 0.07 0.03
C 1.99 -1.17 -0.64 0.24 -0.11 0.27
C 1.62 -0.52 0.53 2.04 -0.75 3.37
C 0.56 0.38 0.54 0.19 -0.03 0.37
C 0.22 1.11 1.82 -0.04 0.02 0.03
O -1.11 1.61 1.83 0.00 0.01 -0.01
C -2.05 0.64 1.99 0.00 -0.01 0.00
C -3.24 0.70 1.41 -0.01 -0.01 -0.01
F -3.56 1.70 0.58 0.00 0.00 0.01
C -0.15 0.63 -0.63 0.03 -0.07 -0.06
C 0.19 -0.02 -1.81 0.01 0.01 -0.02
H 2.81 -1.86 -0.68 -0.01 0.00 -0.01
H 2.34 -0.78 1.71 -2.42 0.88 -3.97
H 0.86 1.99 1.93 0.01 0.00 -0.01
H 0.39 0.46 2.68 0.01 -0.01 -0.02
H -1.81 -0.19 2.64 0.00 0.01 -0.01
H -4.03 -0.02 1.58 0.00 0.01 0.00
H -0.98 1.32 -0.62 0.02 0.00 0.02
H -0.35 0.15 -2.73 0.00 0.00 0.00